## Calculated reaction energies (gas phase, 298.15 K, ±0.6 kcal/mol)

reaction	ΔH (kcal/mol)	Gibbs energy of reaction (kcal/mol)
CC(=O)OCC=CF + 1,3-butadiene, C=CC=C → CC(=O)OCC1CC=CCC1F	-43.9	-28.9
CC(=O)OCC=CF + chlorine, ClCl → CC(=O)OC(Cl)C=CF + hydrogen chloride, Cl	-28.7	-28.1
COC(=N)CC(C)(C)C + methane, C → neopentane, CC(C)(C)C + COC(C)=N	1.4	0.3
COC(=N)CC(C)(C)C + methane, C → isobutane, CC(C)C + CCC(=N)OC	5.0	2.5
O=CC(=O)S + methane, C → formaldehyde, C=O + CC(=O)S	4.4	2.3
O=CC(=O)S + hydrogen peroxide, OO → O=C(O)C(=O)S + water, O	-87.1	-85.4
ON=CN1CCCC1 + chlorine, ClCl → ON=CN1CCCC1Cl + hydrogen chloride, Cl	-35.4	-34.6
ON=CN1CCCC1 + chlorine, ClCl → ON=CN1CCC(Cl)C1 + hydrogen chloride, Cl	-30.3	-29.4
NCc1csc(CN)n1 + chlorine, ClCl → NCc1nc(C(N)Cl)cs1 + hydrogen chloride, Cl	-34.0	-33.1
NCc1csc(CN)n1 + methane, C → methylamine, CN + Cc1csc(CN)n1	4.3	2.3
CSC(C)(C)CC(=O)O + chlorine, ClCl → CSC(C)(CCl)CC(=O)O + hydrogen chloride, Cl	-27.8	-27.0
CSC(C)(C)CC(=O)O + hydrogen peroxide, OO → CS(=O)C(C)(C)CC(=O)O + water, O	-53.5	-51.2